**Computed reaction thermochemistry (isolated molecules, 298.15 K, ±0.8 kcal/mol)**

{"reaction": "CSc1c[nH]c(=O)nc1N + O[N+](=O)[O-] -> CSc1c(N)nc(=O)[nH]c1[N+](=O)[O-] + O", "type": "nitration of the aromatic ring with nitric acid", "delta_h_kcal_per_mol": -20.9, "delta_g_kcal_per_mol": -19.4}
{"reaction": "C[Si](C)(C)c1c[nH]c(=O)nc1N + O[N+](=O)[O-] -> C[Si](C)(C)c1c(N)nc(=O)[nH]c1[N+](=O)[O-] + O", "type": "nitration of the aromatic ring with nitric acid", "delta_h_kcal_per_mol": -22.0, "delta_g_kcal_per_mol": -19.8}